**Electron affinities of radicals (calculated, gas phase, 298.15 K, from a machine-learned potential, ±0.5 kcal/mol)**

radical: anion, electron affinity (kcal/mol)
N#C[CH]C(N)C[N+](=O)[O-]: N#C[CH-]C(N)C[N+](=O)[O-], 51.2
N#CCC([NH])C[N+](=O)[O-]: N#CCC([NH-])C[N+](=O)[O-], 50.3
[CH2]C(=O)CC=NCC=O: [CH2-]C(=O)CC=NCC=O, 52.8
CC(=O)[CH]C=NCC=O: CC(=O)[CH-]C=NCC=O, 61.7
CC(=O)CC=N[CH]C=O: CC(=O)CC=N[CH-]C=O, 53.6
[S]C1CN(Br)CCO1: [S-]C1CN(Br)CCO1, 59.3
[CH2]C(=O)C=[O+][O-]: [CH2-]C(=O)C=[O+][O-], 68.1
[O]C(=O)CC1CCN=N1: O=C([O-])CC1CCN=N1, 85.7
O=C(O)[CH]C1CCN=N1: O=C(O)[CH-]C1CCN=N1, 49.5
Cc1nc(C[NH])n[nH]1: Cc1nc(C[NH-])n[nH]1, 16.8
CC1=NC(CN)=N[N]1: Cc1nc(CN)n[n-]1, 73.8